**Conformers (computed, isolated molecules, atoms numbered as in the SMILES, hydrogens last, ±0.4 kJ/mol)**

C=C(C)[C@H]1C(=O)NC(=O)[C@H]1[SiH3]:

conformer: shape, ΔE (kJ/mol)
- 1: C1-C2-C4-C5 -20°, 0.00
- 2: C1-C2-C4-C5 139°, 0.26
- 3: C1-C2-C4-C5 137°, 2.47
- 4: C1-C2-C4-C5 -77°, 4.78

C=C(C)[C@H]1C(=O)NC(=O)[C@H]1c1ccc(N)cc1:

- 1: C1-C2-C4-C5 137°; C8-C10-C11-C12 -161°; C13-C14-N15-H28 26°, 0.00
- 2: C1-C2-C4-C5 130°; C8-C10-C11-C12 -166°; C13-C14-N15-H28 157°, 0.53
- 3: C1-C2-C4-C5 -3°; C8-C10-C11-C12 -110°; C13-C14-N15-H28 157°, 0.83
- 4: C1-C2-C4-C5 -7°; C8-C10-C11-C12 -117°; C13-C14-N15-H28 156°, 0.99

C=C(C)[C@H]1C(=O)NC(=O)[C@H]1c1ccco1:

- 1: C1-C2-C4-C5 132°; C8-C10-C11-C12 8°, 0.00
- 2: C1-C2-C4-C5 -14°; C8-C10-C11-C12 -127°, 3.28
- 3: C1-C2-C4-C5 -83°; C8-C10-C11-C12 -10°, 3.74
- 4: C1-C2-C4-C5 141°; C8-C10-C11-C12 -131°, 4.21
- 5: C1-C2-C4-C5 -45°; C8-C10-C11-C12 5°, 6.08

C=C(C)[C@H]1C(=O)NC(=O)[C@@H]1c1ccco1:

- 1: C1-C2-C4-C5 133°; C8-C10-C11-C12 118°, 0.00
- 2: C1-C2-C4-C5 -8°; C8-C10-C11-C12 115°, 2.75
- 3: C1-C2-C4-C5 132°; C8-C10-C11-C12 10°, 2.75
- 4: C1-C2-C4-C5 -114°; C8-C10-C11-C12 114°, 3.47
- 5: C1-C2-C4-C5 -94°; C8-C10-C11-C12 13°, 3.52

C=C(C)[C@H]1C(=O)NC(=O)[C@H]1c1ccncc1:

- 1: C1-C2-C4-C5 127°; C8-C10-C11-C12 -172°, 0.00
- 2: C1-C2-C4-C5 -24°; C8-C10-C11-C12 -140°, 1.73
- 3: C1-C2-C4-C5 -7°; C8-C10-C11-C12 -115°, 2.17
- 4: C1-C2-C4-C5 -88°; C8-C10-C11-C12 169°, 4.87
- 5: C1-C2-C4-C5 -89°; C8-C10-C11-C12 -22°, 5.05

C=C(C)[C@H]1C(=O)NC(=O)[C@@H]1c1ccncc1:

- 1: C1-C2-C4-C5 133°; C8-C10-C11-C12 -30°, 0.00
- 2: C1-C2-C4-C5 -107°; C8-C10-C11-C12 -44°, 4.11
- 3: C1-C2-C4-C5 -10°; C8-C10-C11-C12 114°, 4.11
- 4: C1-C2-C4-C5 -8°; C8-C10-C11-C12 -67°, 4.16
- 5: C1-C2-C4-C5 -103°; C8-C10-C11-C12 -19°, 4.27